Relaxed molecules, calculated positions (Å). Atoms in no particular order

atom	x (Å)	y (Å)	z (Å)
C1	0.153	-2.882	2.240
H2	-0.156	0.244	-1.669
H3	1.618	-1.310	2.082
C4	-1.196	-1.532	0.211
C5	-0.060	0.831	-0.756
H6	-1.463	-4.301	2.161
H7	-1.048	1.147	-0.411
C8	0.683	-1.713	1.720
O9	1.885	1.627	-1.798
C10	-1.716	-2.710	0.746
H11	0.682	-3.402	3.025
C12	-1.052	-3.388	1.755
O13	1.206	2.670	0.158
H14	1.507	1.966	0.743
C15	0.007	-1.038	0.705
O16	0.605	0.105	0.255
H17	-1.728	-1.024	-0.579
H18	-2.650	-3.092	0.359
C19	0.000	3.120	-1.764
H20	2.440	2.396	-1.966
F21	0.845	4.066	-2.236
H22	-0.737	3.600	-1.122
C23	0.806	2.052	-1.028
F24	-0.630	2.568	-2.827

Bonds of each atom but hydrogen, with their lengths:
C1: C8 1.385, H11 1.080, C12 1.394
C4: C10 1.394, C15 1.391, H17 1.079
C5: H2 1.090, H7 1.093, O16 1.411, C23 1.521
C8: C1 1.385, H3 1.081, C15 1.394
O9: H20 0.963, C23 1.392
C10: C4 1.394, C12 1.385, H18 1.081
C12: C1 1.394, H6 1.080, C10 1.385
O13: H14 0.964, C23 1.396
C15: C4 1.391, C8 1.394, O16 1.366
O16: C5 1.411, C15 1.366
C19: F21 1.353, H22 1.089, C23 1.527, F24 1.353
F21: C19 1.353
C23: C5 1.521, O9 1.392, O13 1.396, C19 1.527
F24: C19 1.353

Aromatic bonds: C1:C8, C1:C12, C4:C10, C4:C15, C8:C15, C10:C12

SMILES: OC(O)(COc1ccccc1)C(F)F

Atoms in the order of the SMILES: O9, C23, O13, C5, O16, C15, C8, C1, C12, C10, C4, C19, F24, F21


atom	x (Å)	y (Å)	z (Å)
C1	1.701	1.173	0.960
C2	0.354	-0.888	0.382
C3	1.670	2.542	1.579
H4	-1.781	-1.116	0.223
H5	-0.436	0.963	1.157
H6	-0.847	-2.510	-0.353
H7	1.077	3.224	0.970
H8	2.679	2.922	1.699
H9	1.185	2.476	2.555
H10	0.171	1.036	-0.490
C11	-0.876	-1.416	-0.321
H12	-1.924	-0.892	-3.354
C13	-1.978	-1.355	-2.374
H14	-2.924	-1.086	-1.897
C15	0.366	0.617	0.502
Br16	0.388	-1.690	2.162
O17	-0.880	-0.880	-1.624
O18	2.729	0.552	0.809
H19	1.261	-1.236	-0.100
H20	-1.936	-2.442	-2.484

Bonds of each atom but hydrogen, with their lengths:
C1: C3 1.503, C15 1.517, O18 1.210
C2: C11 1.512, C15 1.510, Br16 1.953, H19 1.084
C3: C1 1.503, H7 1.090, H8 1.085, H9 1.092
C11: C2 1.512, H4 1.098, H6 1.095, O17 1.409
C13: H12 1.085, H14 1.093, O17 1.412, H20 1.093
C15: C1 1.517, C2 1.510, H5 1.092, H10 1.094
Br16: C2 1.953
O17: C11 1.409, C13 1.412
O18: C1 1.210

Double bond: C1=O18

SMILES: COC[C@H](Br)CC(C)=O

Atoms in the order of the SMILES: C13, O17, C11, C2, Br16, C15, C1, C3, O18


atom	x (Å)	y (Å)	z (Å)
C1	1.441	0.553	0.297
C2	0.190	-0.054	-0.299
H3	1.809	1.287	-0.420
H4	1.321	-1.808	1.519
O5	-3.087	1.656	-0.726
O6	2.450	-0.371	0.527
H7	1.146	1.093	1.204
C8	2.205	-1.185	1.662
H9	-1.970	-1.411	-0.800
O10	0.028	-1.206	-0.598
O11	-2.657	-0.727	-0.766
H12	-3.332	2.317	-1.380
O13	-1.845	0.726	-2.765
O14	-0.760	0.905	-0.452
H15	2.080	-0.569	2.556
P16	-2.094	0.612	-1.343
H17	3.076	-1.821	1.782

Bonds of each atom but hydrogen, with their lengths:
C1: C2 1.513, H3 1.090, O6 1.387, H7 1.096
C2: C1 1.513, O10 1.201, O14 1.359
O5: H12 0.962, P16 1.567
O6: C1 1.387, C8 1.418
C8: H4 1.091, O6 1.418, H15 1.093, H17 1.085
O10: C2 1.201
O11: H9 0.970, P16 1.563
O13: P16 1.448
O14: C2 1.359, P16 1.631
P16: O5 1.567, O11 1.563, O13 1.448, O14 1.631

Double bonds: C2=O10, O13=P16

SMILES: COCC(=O)OP(=O)(O)O

Atoms in the order of the SMILES: C8, O6, C1, C2, O10, O14, P16, O13, O5, O11


atom	x (Å)	y (Å)	z (Å)
H1	2.545	1.030	0.654
O2	1.079	0.097	-2.947
C3	-0.801	0.584	1.358
C4	0.841	0.473	-0.547
H5	-2.548	0.813	2.661
H6	-0.837	-1.640	-2.460
H7	0.486	1.504	-0.610
C8	0.551	-0.162	-1.899
F9	2.781	-0.805	-0.124
C10	0.000	-0.323	0.463
O11	-1.693	-2.029	-0.025
N12	-0.447	-1.097	-1.707
C13	-0.848	-1.255	-0.394
H14	0.641	-0.963	1.074
H15	-2.697	-0.532	1.406
C16	-2.190	0.358	1.747
O17	-1.854	1.298	0.711
C18	2.325	0.497	-0.270
H19	2.860	0.950	-1.101
H20	-0.192	1.202	2.010

Bonds of each atom but hydrogen, with their lengths:
O2: C8 1.202
C3: C10 1.505, C16 1.460, O17 1.427, H20 1.085
C4: H7 1.092, C8 1.522, C10 1.537, C18 1.510
C8: O2 1.202, C4 1.522, N12 1.381
F9: C18 1.387
C10: C3 1.505, C4 1.537, C13 1.524, H14 1.093
O11: C13 1.204
N12: H6 1.007, C8 1.381, C13 1.382
C13: C10 1.524, O11 1.204, N12 1.382
C16: C3 1.460, H5 1.082, H15 1.080, O17 1.439
O17: C3 1.427, C16 1.439
C18: H1 1.089, C4 1.510, F9 1.387, H19 1.087

Double bonds: O2=C8, O11=C13

SMILES: O=C1NC(=O)[C@H](CF)[C@H]1[C@@H]1CO1

Atoms in the order of the SMILES: O11, C13, N12, C8, O2, C4, C18, F9, C10, C3, C16, O17